Calculated reaction enthalpies from bond strengths (gas phase, 298.15 K, bond dissociation enthalpies in kJ/mol, from a machine-learned potential, ±2 kJ/mol):

CC1COC(C(=O)O)C1 + Br (hydrogen bromide) -> O=C(O)Br + CC1CCOC1
Broken: C-C in CC1COC(C(=O)O)C1 365, Br-H in Br (hydrogen bromide) 365
Formed: C-Br in O=C(O)Br 288, C-H in CC1CCOC1 390
ΔH = 730 - 678 = 52 kJ/mol

CC1COC(C(C)(C)C)C1 + S (hydrogen sulfide) -> CS (methanethiol) + CC(C)(C)C1CCCO1
Broken: C-C in CC1COC(C(C)(C)C)C1 368, S-H in S (hydrogen sulfide) 380
Formed: C-S in CS (methanethiol) 311, C-H in CC(C)(C)C1CCCO1 410
ΔH = 748 - 721 = 27 kJ/mol